**Effects of one substituent (computed, isolated molecules, 298.15 K, from a machine-learned potential, ±0.5 kcal/mol)**

Bond dissociation enthalpy

| substituent | molecule | product | bond dissociation enthalpy (kcal/mol) |
| --- | --- | --- | --- |
| hydroxymethyl | COCNS(=O)(=O)c1cccc(CO)c1 | COC[NH] + O=[S](=O)c1cccc(CO)c1 | 74.2 |
| vinyl | C=Cc1cccc(S(=O)(=O)NCOC)c1 | C=Cc1cccc([S](=O)=O)c1 + COC[NH] | 74.2 |
| acetamido | COCNS(=O)(=O)c1cccc(NC(C)=O)c1 | COC[NH] + CC(=O)Nc1cccc([S](=O)=O)c1 | 74.3 |
| amino | COCNS(=O)(=O)c1cccc(N)c1 | COC[NH] + Nc1cccc([S](=O)=O)c1 | 74.7 |
| formyl | COCNS(=O)(=O)c1cccc(C=O)c1 | COC[NH] + O=Cc1cccc([S](=O)=O)c1 | 75.1 |
| fluoro | COCNS(=O)(=O)c1cccc(F)c1 | COC[NH] + O=[S](=O)c1cccc(F)c1 | 75.4 |
| bromo | COCNS(=O)(=O)c1cccc(Br)c1 | COC[NH] + O=[S](=O)c1cccc(Br)c1 | 75.6 |
| cyano | COCNS(=O)(=O)c1cccc(C#N)c1 | COC[NH] + N#Cc1cccc([S](=O)=O)c1 | 76.2 |

Deprotonation enthalpy

| substituent | molecule | product | deprotonation enthalpy (kcal/mol) |
| --- | --- | --- | --- |
| acetyl | CC(=O)COC(=O)COS(C)(=O)=O | CC(=O)COC(=O)[CH-]OS(C)(=O)=O | 344.8 |
| methoxy | COCOC(=O)COS(C)(=O)=O | COCOC(=O)[CH-]OS(C)(=O)=O | 347.5 |
| hydroxymethyl | CS(=O)(=O)OCC(=O)OCCO | CS(=O)(=O)O[CH-]C(=O)OCCO | 348.3 |
| ethynyl | C#CCOC(=O)COS(C)(=O)=O | C#CCOC(=O)[CH-]OS(C)(=O)=O | 349.0 |
| benzyl | CS(=O)(=O)OCC(=O)OCCc1ccccc1 | CS(=O)(=O)O[CH-]C(=O)OCCc1ccccc1 | 350.4 |
| vinyl | C=CCOC(=O)COS(C)(=O)=O | C=CCOC(=O)[CH-]OS(C)(=O)=O | 350.8 |
| cyclopropyl | CS(=O)(=O)OCC(=O)OCC1CC1 | CS(=O)(=O)O[CH-]C(=O)OCC1CC1 | 352.0 |
| H | COC(=O)COS(C)(=O)=O | COC(=O)[CH-]OS(C)(=O)=O | 353.4 |

Proton affinity

| substituent | molecule | product | proton affinity (kcal/mol) |
| --- | --- | --- | --- |
| trifluoromethyl | C=C(C)[SiH2]OCC(F)(F)F | C=C(C)[SiH2][OH+]CC(F)(F)F | 185.0 |
| bromo | C=C(C)[SiH2]OCBr | C=C(C)[SiH2][OH+]CBr | 186.2 |
| H | C=C(C)[SiH2]OC | C=C(C)[SiH2][OH+]C | 194.5 |
| silyl | C=C(C)[SiH2]OC[SiH3] | C=C(C)[SiH2][OH+]C[SiH3] | 196.0 |
| propynyl | C=C(C)[SiH2]OCC#CC | C=C(C)[SiH2][OH+]CC#CC | 198.1 |
| 4-chlorophenyl | C=C(C)[SiH2]OCc1ccc(Cl)cc1 | C=C(C)[SiH2][OH+]Cc1ccc(Cl)cc1 | 198.1 |
| phenyl | C=C(C)[SiH2]OCc1ccccc1 | C=C(C)[SiH2][OH+]Cc1ccccc1 | 200.7 |
| trimethylsilyl | C=C(C)[SiH2]OC[Si](C)(C)C | C=C(C)[SiH2][OH+]C[Si](C)(C)C | 202.4 |